Calculated vibrations of O=C(O)Cc1ncccc1[SiH3], C7H9NO2Si (gas phase, harmonic)

Harmonic vibrations (cm^-1): 37, 67, 114, 139, 160, 202, 262, 344, 381, 419, 421, 483, 554, 618, 664, 669, 692, 729, 775, 816, 865, 873, 903, 944, 958, 959, 969, 981, 1009, 1078, 1101, 1157, 1193, 1227, 1250, 1277, 1306, 1345, 1449, 1459, 1480, 1494, 1615, 1620, 1833, 2257, 2263, 2268, 3043, 3137, 3178, 3188, 3216, 3387
Zero-point energy: 388 kJ/mol
Entropy at 298.15 K (vibrations below 60 cm^-1 counted as 60): 426.9 J/(mol K)
Rotational constants (GHz): 1.289, 0.774, 0.502